Enthalpies of isomers (calculated, isolated molecules, 298.15 K)

C8H10N2OS (±0.2 kcal/mol)

isomer,relative enthalpy (kcal/mol)
c1nc2c([nH]1)CS[C@H]1CCO[C@@H]21,0.0
c1nc2c([nH]1)CS[C@H]1CCO[C@H]21,4.1

C7H10N2O2S (±0.5 kcal/mol)

isomer,relative enthalpy (kcal/mol)
COC(=O)c1csc(N(C)C)n1,0.0
CS(=O)(=O)c1ccnc(CN)c1,9.0
C#C[C@H](CS)C(=O)NCC(N)=O,11.6
CCc1cnc(S(C)(=O)=O)nc1,12.0
CS(=O)(=O)c1ccc(NN)cc1,23.3
CC(=O)Cc1cc([S@](C)=O)[nH]n1,26.1
CC(C)(C)c1csc([N+](=O)[O-])n1,58.3
NC#CCS[C@H]1CC[C@@H]1[N+](=O)[O-],113.4